# Conformers (computed, isolated molecules, atoms numbered as in the SMILES, hydrogens last, machine-learned potential, ±0.004 eV)

## O=C(CF)CCC(=O)Cc1ccccc1

conformer: shape | ΔE (eV)
1: O1-C2-C3-F4 -169°; O1-C2-C5-C6 -11°; C2-C5-C6-C7 -65°; C5-C6-C7-O8 -16°; C6-C7-C9-C10 60° | 0.000
2: O1-C2-C3-F4 -167°; O1-C2-C5-C6 -17°; C2-C5-C6-C7 -66°; C5-C6-C7-O8 -4°; C6-C7-C9-C10 -59° | 0.008
3: O1-C2-C3-F4 173°; O1-C2-C5-C6 5°; C2-C5-C6-C7 64°; C5-C6-C7-O8 25°; C6-C7-C9-C10 -170° | 0.035
4: O1-C2-C3-F4 170°; O1-C2-C5-C6 5°; C2-C5-C6-C7 62°; C5-C6-C7-O8 29°; C6-C7-C9-C10 -177° | 0.037
5: O1-C2-C3-F4 179°; O1-C2-C5-C6 -2°; C2-C5-C6-C7 178°; C5-C6-C7-O8 1°; C6-C7-C9-C10 71° | 0.064

## CCO[C@H](CO)N(C)c1scc(C(N)=O)c1/C=N/O

1: C1-C2-O3-C4 -177°; C2-O3-C4-C5 -129°; O3-C4-C5-O6 -62°; C4-C5-O6-H28 50°; O3-C4-N7-C8 170°; hydrogen bond N14-H···N18 1.85 Å | 0.000
2: C1-C2-O3-C4 87°; C2-O3-C4-C5 -165°; O3-C4-C5-O6 -50°; C4-C5-O6-H28 51°; O3-C4-N7-C8 53° | 0.014
3: C1-C2-O3-C4 76°; C2-O3-C4-C5 -170°; O3-C4-C5-O6 59°; C4-C5-O6-H28 -51°; O3-C4-N7-C8 45° | 0.096
4: C1-C2-O3-C4 -177°; C2-O3-C4-C5 -88°; O3-C4-C5-O6 -179°; C4-C5-O6-H28 41°; O3-C4-N7-C8 56° | 0.097
5: C1-C2-O3-C4 -178°; C2-O3-C4-C5 -164°; O3-C4-C5-O6 62°; C4-C5-O6-H28 -51°; O3-C4-N7-C8 54° | 0.143

## CCO[C@H](CO)N(C)c1scc(C(N)=O)c1/C=N\O

1: C1-C2-O3-C4 -177°; C2-O3-C4-C5 -167°; O3-C4-C5-O6 -48°; C4-C5-O6-H28 50°; O3-C4-N7-C8 64°; hydrogen bond N14-H···O19 2.04 Å | 0.000
2: C1-C2-O3-C4 79°; C2-O3-C4-C5 -171°; O3-C4-C5-O6 -54°; C4-C5-O6-H28 54°; O3-C4-N7-C8 53°; hydrogen bond N14-H···O19 2.00 Å | 0.050

## N#Cc1ccc(CN(C=O)CC(N)=O)cc1

1: C5-C6-C7-N8 106°; C6-C7-N8-C9 133°; C7-N8-C9-O10 165°; C7-N8-C11-C12 -77°; N8-C11-C12-N13 -82°; hydrogen bond N13-H···O10 2.20 Å | 0.000
2: C5-C6-C7-N8 66°; C6-C7-N8-C9 -130°; C7-N8-C9-O10 -167°; C7-N8-C11-C12 79°; N8-C11-C12-N13 81°; hydrogen bond N13-H···O10 2.18 Å | 0.001
3: C5-C6-C7-N8 -120°; C6-C7-N8-C9 -109°; C7-N8-C9-O10 171°; C7-N8-C11-C12 -89°; N8-C11-C12-N13 -62°; hydrogen bond N13-H···O10 2.06 Å | 0.021
4: C5-C6-C7-N8 -69°; C6-C7-N8-C9 106°; C7-N8-C9-O10 -170°; C7-N8-C11-C12 88°; N8-C11-C12-N13 61°; hydrogen bond N13-H···O10 2.07 Å | 0.024
5: C5-C6-C7-N8 83°; C6-C7-N8-C9 -95°; C7-N8-C9-O10 167°; C7-N8-C11-C12 -84°; N8-C11-C12-N13 -56°; hydrogen bond N13-H···O10 2.09 Å | 0.028

## O=C1[C@H](CO)CC[C@H]1C1CC1

1: C2-C3-C4-O5 65°; C3-C4-O5-H15 -52°; C7-C8-C9-C10 -86°; hydrogen bond O5-H···O1 2.08 Å | 0.000
2: C2-C3-C4-O5 65°; C3-C4-O5-H15 -55°; C7-C8-C9-C10 158°; hydrogen bond O5-H···O1 2.09 Å | 0.011
3: C2-C3-C4-O5 66°; C3-C4-O5-H15 -53°; C7-C8-C9-C10 41°; hydrogen bond O5-H···O1 2.09 Å | 0.012
4: C2-C3-C4-O5 -54°; C3-C4-O5-H15 74°; C7-C8-C9-C10 159° | 0.039
5: C2-C3-C4-O5 -53°; C3-C4-O5-H15 74°; C7-C8-C9-C10 39° | 0.044

## O=C1[C@H](CO)CC[C@@H]1C1CC1

1: C2-C3-C4-O5 65°; C3-C4-O5-H15 -53°; C7-C8-C9-C10 -89°; hydrogen bond O5-H···O1 2.09 Å | 0.000
2: C2-C3-C4-O5 65°; C3-C4-O5-H15 -55°; C7-C8-C9-C10 51°; hydrogen bond O5-H···O1 2.09 Å | 0.004
3: C2-C3-C4-O5 65°; C3-C4-O5-H15 -46°; C7-C8-C9-C10 84°; hydrogen bond O5-H···O1 2.04 Å | 0.011
4: C2-C3-C4-O5 67°; C3-C4-O5-H15 -45°; C7-C8-C9-C10 -41°; hydrogen bond O5-H···O1 2.08 Å | 0.029
5: C2-C3-C4-O5 66°; C3-C4-O5-H15 -43°; C7-C8-C9-C10 -86°; hydrogen bond O5-H···O1 2.06 Å | 0.044